Isomers, calculated (isolated molecules, 298.15 K)

**C7H7ClO (±0.19 kcal/mol)**

isomer,relative enthalpy (kcal/mol)
ClC/C=C\c1ccco1,1.6
ClC/C=C/c1ccco1,0.0

**C10H11N3O2 (±0.7 kcal/mol)**

isomer,relative enthalpy (kcal/mol)
CN(C)c1c[nH]c2cc([N+](=O)[O-])ccc12,89.0
N#CC[C@H](N)Cc1ccc([N+](=O)[O-])cc1,84.1
OCCc1cnc2cc(NO)ccc2n1,57.3
COC(=O)NNc1[nH]cc2ccccc12,40.2
CC(=O)OCCn1nc2ccccc2n1,32.7
N#Cc1ccc([C@H](NCN)C(=O)O)cc1,20.1
N#CCCc1ccncc1C(=O)NCO,18.2
N#C[C@](O)(CC(N)=O)c1ccc(N)cc1,10.4
CC(=O)Oc1nc2ccc(CN)cc2[nH]1,7.6
NC(=O)CC(=O)/N=C/c1ccc(N)cc1,6.8
COc1nc2ccc(NC(C)=O)cc2[nH]1,5.7
CN(C)c1nc2ccc(C(=O)O)cc2[nH]1,0.0

**C12H14O (±0.6 kcal/mol)**

isomer,relative enthalpy (kcal/mol)
COCC=C=CCc1ccccc1,40.3
CC(C)C=C=COc1ccccc1,36.8
COCC=C=Cc1ccc(C)cc1,36.4
OCCC=C=CCc1ccccc1,28.7
Cc1ccc(C=C=CCCO)cc1,24.7
CCC(=O)/C=C/Cc1ccccc1,0.0